Computed conformers (gas phase, atoms numbered as in the SMILES, hydrogens last, ±0.4 kJ/mol)

CSc1cc(-c2ccncc2)no1:

conformer	shape	relative energy (kJ/mol)
1	C1-S2-C3-C4 -180°; C4-C5-C6-C7 -179°	0.0
2	C1-S2-C3-C4 -157°; C4-C5-C6-C7 4°	0.2
3	C1-S2-C3-C4 1°; C4-C5-C6-C7 -170°	0.7

O=[N+]([O-])/C=C(/O)Cc1ccc(F)cc1:

conformer	shape	relative energy (kJ/mol)
1	O1-N2-C4-C5 -178°; C4-C5-O6-H16 -179°; C4-C5-C7-C8 177°; C5-C7-C8-C9 -93°	0.0
2	O1-N2-C4-C5 -10°; C4-C5-O6-H16 174°; C4-C5-C7-C8 -162°; C5-C7-C8-C9 -94°	0.2
3	O1-N2-C4-C5 -175°; C4-C5-O6-H16 4°; C4-C5-C7-C8 -98°; C5-C7-C8-C9 97°	1.0
4	O1-N2-C4-C5 4°; C4-C5-O6-H16 4°; C4-C5-C7-C8 -94°; C5-C7-C8-C9 -74°	1.3
5	O1-N2-C4-C5 -164°; C4-C5-O6-H16 167°; C4-C5-C7-C8 -116°; C5-C7-C8-C9 -106°	2.7